Enthalpies of isomers (calculated, isolated molecules, 298.15 K)

C8H16N2 (±0.8 kJ/mol)

isomer	relative enthalpy (kJ/mol)
C[C@@H]1NC[C@@H]2CCC[C@@H]2N1	0
C[C@@H]1NC[C@H]2CCC[C@@H]2N1	9
C[C@@H]1NC[C@H]2CCC[C@H]2N1	10
C[C@@H]1NC[C@@H]2CCC[C@H]2N1	32

C11H10N2O2 (±3 kJ/mol)

isomer	relative enthalpy (kJ/mol)
CC(=O)Nc1ccc2ccc(O)nc2c1	0
NC(=O)c1ccc2ccc(CO)cc2n1	28
COc1ccc2ccc(C(N)=O)nc2c1	49

C11H16O (±0.9 kJ/mol)

isomer	relative enthalpy (kJ/mol)
C=C(C)[C@@H]1CCC=C[C@H]1[C@H]1CO1	0
C=C(C)[C@@H]1CCC=C[C@H]1[C@@H]1CO1	2
C=C(C)[C@@H]1CCC=C[C@@H]1[C@H]1CO1	4
C=C(C)[C@@H]1CCC=C[C@@H]1[C@@H]1CO1	6